**Computed geometry (isolated molecules, Å, at the energy minimum)**

**CC[C@@]1(F)CC[C@@H](C(F)F)[C@H](F)N1, C8H13F4N**

26
CC[C@@]1(F)CC[C@@H](C(F)F)[C@H](F)N1
H 1.207 0.035 -1.028
H 0.389 -1.468 -1.427
H 1.912 1.373 0.695
H -0.492 -0.401 -3.287
C 0.499 -0.709 -0.656
C -0.341 0.313 1.928
F -1.793 -1.065 -0.286
H -2.115 -0.879 -2.784
H 0.323 -2.149 0.923
C -1.454 -0.029 -2.938
C -1.310 0.781 -1.659
C 0.997 -1.343 0.637
F 3.302 0.165 1.443
H 1.987 -1.772 0.495
C 2.077 0.741 1.565
C -0.846 -0.031 -0.462
H -0.327 1.128 2.648
N -0.823 0.814 0.691
C 1.028 -0.326 1.775
H -1.873 0.590 -3.728
F 2.130 1.554 2.657
H -1.685 1.328 0.797
H 1.272 -0.817 2.718
H -2.273 1.224 -1.394
F -1.189 -0.659 2.476
H -0.605 1.601 -1.798

Rotational constants (GHz): 1.265, 0.522, 0.458

**CC[C@@]1(F)CC[C@H](C(F)F)[C@@H](F)N1, C8H13F4N**

26
CC[C@@]1(F)CC[C@H](C(F)F)[C@@H](F)N1
F -0.582 2.702 0.176
F 2.417 2.213 -2.545
C 0.114 1.503 0.229
H 0.074 1.368 -1.874
C -0.372 -0.868 0.431
C -2.237 -1.638 1.995
H -1.016 -2.854 0.708
C 1.839 2.381 -1.326
H -1.550 -1.582 2.838
H -0.348 -1.153 -1.674
C 0.376 -1.149 -0.858
H -1.356 0.653 1.315
H -2.165 -1.840 -0.155
C 0.828 1.284 -1.088
C 1.454 -0.106 -1.110
H 0.827 1.606 1.051
H -2.927 -2.459 2.177
F 0.579 -1.039 1.482
H -2.831 -0.725 1.964
H 1.412 3.381 -1.288
H 0.811 -2.145 -0.786
N -0.863 0.469 0.451
H 1.939 -0.278 -2.068
H 2.220 -0.174 -0.337
F 2.837 2.318 -0.402
C -1.481 -1.869 0.694

Rotational constants (GHz): 1.530, 0.464, 0.416

**O=[N+]([O-])c1ccc(-c2ccc(C(F)F)cc2)cc1, C13H9F2NO2**

27
O=[N+]([O-])c1ccc(-c2ccc(C(F)F)cc2)cc1
C 2.605 -0.694 -1.053
N -4.154 3.015 0.675
C 3.865 -2.822 -0.680
C -2.980 2.157 0.484
F 4.026 -3.700 0.343
H 1.455 1.089 -1.327
C 1.489 0.110 -0.869
O -4.658 3.045 1.788
H 1.674 -3.347 0.832
H 3.431 -0.344 -1.656
F 4.998 -2.076 -0.759
C 1.621 -2.380 0.355
H -0.811 1.226 -1.913
H -0.314 -1.925 1.148
H 3.794 -3.403 -1.600
H -2.991 1.503 2.517
C -1.274 1.294 -0.938
C 0.508 -1.571 0.540
C -1.391 0.618 1.370
C 0.425 -0.318 -0.071
C -2.385 2.105 -0.767
C 2.675 -1.941 -0.440
C -2.502 1.425 1.559
C -0.762 0.541 0.123
H -0.992 0.060 2.205
H -2.796 2.685 -1.578
O -4.556 3.648 -0.291

Rotational constants (GHz): 1.882, 0.136, 0.130

**O=Cc1csc(O)n1, C4H3NO2S**

11
O=Cc1csc(O)n1
O 0.659 1.662 2.382
C 0.129 0.342 0.491
C -0.303 -0.865 -1.272
S -1.803 -1.008 -0.419
N 0.610 -0.149 -0.708
O -0.170 -1.494 -2.444
C -1.146 -0.013 0.814
H -1.698 0.261 1.696
H 2.000 1.374 0.897
C 0.999 1.193 1.320
H 0.722 -1.302 -2.758

Rotational constants (GHz): 4.210, 1.208, 0.939

**N#C/C=N/OC(=O)Cc1ccc(C#N)cc1, C11H7N3O2**

23
N#C/C=N/OC(=O)Cc1ccc(C#N)cc1
C -0.972 0.732 0.451
O 2.665 0.114 -0.553
C -0.031 -0.106 1.043
H 1.352 1.503 1.358
H 1.469 0.194 2.552
C 1.308 0.428 1.502
C -2.487 -1.120 0.209
H -2.929 0.884 -0.423
O 3.115 -1.131 1.198
N 0.745 3.265 -3.385
C -0.329 -1.459 1.214
C 2.079 1.371 -2.231
H -0.741 1.778 0.306
H 2.787 0.796 -2.815
H -1.782 -3.015 0.931
C -3.752 -1.643 -0.221
N 1.861 1.157 -0.989
C -1.549 -1.969 0.800
C -2.198 0.234 0.036
H 0.401 -2.115 1.671
C 1.333 2.424 -2.850
N -4.774 -2.066 -0.567
C 2.430 -0.257 0.764

Rotational constants (GHz): 0.682, 0.344, 0.250

**CC(=O)O[C@@H](C=O)/C=C/c1ccc(Cl)cc1, C12H11ClO3**

27
CC(=O)O[C@@H](C=O)/C=C/c1ccc(Cl)cc1
H -0.583 0.132 -3.522
H -2.550 -0.082 0.279
C -0.097 -0.306 -0.945
C 0.200 -0.273 0.359
C -2.573 0.103 -0.786
C -3.829 0.632 -2.758
O 3.983 -0.620 1.809
H 2.268 -0.766 0.088
H 1.256 -2.861 0.900
H -0.534 0.008 1.104
C -3.783 0.419 -1.384
Cl -5.337 1.019 -3.509
C 1.539 -0.663 0.894
H -4.688 0.491 -0.799
C 3.532 1.203 3.320
C 1.415 -2.014 1.589
H 3.262 2.202 2.985
H 2.930 0.970 4.197
C -1.400 0.004 -1.541
O 1.440 -2.158 2.782
H 4.585 1.156 3.569
H -2.739 0.692 -4.600
C -2.684 0.529 -3.534
C -1.479 0.212 -2.920
O 1.949 0.334 1.819
H 0.690 -0.562 -1.647
C 3.226 0.202 2.251

Rotational constants (GHz): 1.547, 0.139, 0.138